Computed conformers of CN[C@]12CC[C@@H](O)C[C@@H]1CC2 (isolated molecules, atoms numbered as in the SMILES, hydrogens last, ±0.004 eV):

conformer	shape	energy above the lowest (eV)
1	C1-N2-C3-C4 -71°; C5-C6-O7-H21 -53°; N2 on C3 axial; C11 on C3 equatorial; O7 on C6 axial; C10 on C9 equatorial	0.000
2	C1-N2-C3-C4 -61°; C5-C6-O7-H21 59°; N2 on C3 axial; C11 on C3 equatorial; O7 on C6 axial; C10 on C9 equatorial	0.055
3	C1-N2-C3-C4 178°; C5-C6-O7-H21 -53°; N2 on C3 axial; C11 on C3 equatorial; O7 on C6 axial; C10 on C9 equatorial	0.131
4	C1-N2-C3-C4 172°; C5-C6-O7-H21 -55°; N2 on C3 axial; C11 on C3 equatorial; O7 on C6 axial; C10 on C9 equatorial	0.175
5	C1-N2-C3-C4 -69°; C5-C6-O7-H21 176°	0.198